# Computed tautomeric equilibria (gas phase, 298.15 K, ±3 kJ/mol)

| tautomer A | tautomer B | ΔH (A to B) (kJ/mol) | ΔG (A to B) (kJ/mol) |
| --- | --- | --- | --- |
| C=CC(C)OC(OC(=O)C1=NC(=C(C)C)NC(SC)=C1)C(=N)O | C=CC(C)OC(OC(=O)c1cc(SC)nc(C(C)C)n1)C(N)=O | -157 | -153 |
| C=CC(C)OC(OC(O)=C1C=C(SC)N=C(C(=C)C)N1)C(N)=O | C=CC(C)OC(OC(=O)c1cc(SC)nc(C(C)C)n1)C(N)=O | -181 | -180 |
| C=CC(C)OC(OC(=O)C1C=C(SC)NC(C(=C)C)=N1)=C(N)O | C=CC(C)OC(OC(=O)c1cc(SC)nc(C(C)C)n1)C(N)=O | -234 | -231 |
| C=CC(C)OC(OC(O)=C1C=C(SC)N=C(C(=C)C)N1)=C(N)O | C=CC(C)OC(OC(=O)c1cc(SC)nc(C(C)C)n1)C(N)=O | -288 | -286 |
| CCC1=NC(=NC(C)=O)N=N1 | C=Cc1n[nH]c(NC(C)=O)n1 | -163 | -159 |
| CC=C1N=NC(N=C(C)O)=N1 | C=Cc1n[nH]c(NC(C)=O)n1 | -114 | -115 |
| CC=C1N=NC(=NC(C)=O)N1 | C=Cc1n[nH]c(NC(C)=O)n1 | -113 | -112 |
| C=Cc1n[nH]c(=NC(C)=O)[nH]1 | C=Cc1n[nH]c(NC(C)=O)n1 | -31 | -31 |